Conformers, computed (gas phase, atoms numbered as in the SMILES, hydrogens last, machine-learned potential, ±0.1 kcal/mol)

**F[C@@H]1CCCC[C@@H](CC[C@@H]2CC[C@H]3CC[C@H]3C2)C1**

{"conformer": "1", "shape": "C6-C7-C8-C9 -176°; C7-C8-C9-C10 170°; C8-C9-C10-C11 -175°", "relative_energy_kcal_per_mol": 0.00}
{"conformer": "2", "shape": "C6-C7-C8-C9 -55°; C7-C8-C9-C10 -56°; C8-C9-C10-C11 -60°", "relative_energy_kcal_per_mol": 0.17}
{"conformer": "3", "shape": "C6-C7-C8-C9 -59°; C7-C8-C9-C10 179°; C8-C9-C10-C11 -176°", "relative_energy_kcal_per_mol": 0.47}
{"conformer": "4", "shape": "C6-C7-C8-C9 -168°; C7-C8-C9-C10 173°; C8-C9-C10-C11 55°", "relative_energy_kcal_per_mol": 0.85}
{"conformer": "5", "shape": "C6-C7-C8-C9 -179°; C7-C8-C9-C10 57°; C8-C9-C10-C11 -178°", "relative_energy_kcal_per_mol": 0.95}

**F[C@@H]1CCCC[C@@H](CC[C@H]2CC[C@H]3CC[C@@H]3C2)C1**

{"conformer": "1", "shape": "C6-C7-C8-C9 -63°; C7-C8-C9-C10 175°; C8-C9-C10-C11 66°; C9 on C10 axial; C14 on C13 equatorial; C15 on C16 equatorial", "relative_energy_kcal_per_mol": 0.00}
{"conformer": "2", "shape": "C6-C7-C8-C9 -172°; C7-C8-C9-C10 167°; C8-C9-C10-C11 67°; C9 on C10 axial; C14 on C13 equatorial; C15 on C16 equatorial", "relative_energy_kcal_per_mol": 0.27}
{"conformer": "3", "shape": "C6-C7-C8-C9 -176°; C7-C8-C9-C10 54°; C8-C9-C10-C11 57°; C9 on C10 axial; C14 on C13 equatorial; C15 on C16 equatorial", "relative_energy_kcal_per_mol": 0.28}
{"conformer": "4", "shape": "C6-C7-C8-C9 -164°; C7-C8-C9-C10 176°; C8-C9-C10-C11 174°", "relative_energy_kcal_per_mol": 1.54}
{"conformer": "5", "shape": "C6-C7-C8-C9 -177°; C7-C8-C9-C10 67°; C8-C9-C10-C11 147°; C9 on C10 axial; C14 on C13 equatorial; C15 on C16 equatorial", "relative_energy_kcal_per_mol": 1.89}

**F[C@@H]1CCCC[C@@H]1OCc1nccc2ncccc12**

{"conformer": "1", "shape": "C6-C7-O8-C9 139°; C7-O8-C9-C10 177°; O8-C9-C10-N11 111°; F1 on C2 equatorial; O8 on C7 axial", "relative_energy_kcal_per_mol": 0.00}
{"conformer": "2", "shape": "C6-C7-O8-C9 179°; C7-O8-C9-C10 -58°; O8-C9-C10-N11 121°; F1 on C2 axial; O8 on C7 equatorial", "relative_energy_kcal_per_mol": 0.02}
{"conformer": "3", "shape": "C6-C7-O8-C9 91°; C7-O8-C9-C10 178°; O8-C9-C10-N11 123°; F1 on C2 equatorial; O8 on C7 axial", "relative_energy_kcal_per_mol": 0.24}
{"conformer": "4", "shape": "C6-C7-O8-C9 159°; C7-O8-C9-C10 -67°; O8-C9-C10-N11 121°; F1 on C2 axial; O8 on C7 equatorial", "relative_energy_kcal_per_mol": 0.37}
{"conformer": "5", "shape": "C6-C7-O8-C9 62°; C7-O8-C9-C10 164°; O8-C9-C10-N11 -125°; F1 on C2 axial; O8 on C7 equatorial", "relative_energy_kcal_per_mol": 1.61}

**F[C@@H]1CCCC[C@@H]2SCC[C@H]12**

{"conformer": "1", "shape": "differs in other angles", "relative_energy_kcal_per_mol": 0.00}
{"conformer": "2", "shape": "differs in other angles", "relative_energy_kcal_per_mol": 0.60}
{"conformer": "3", "shape": "differs in other angles", "relative_energy_kcal_per_mol": 1.17}

**F[C@@H]1CCCC[C@H]2SCC[C@@H]12**

{"conformer": "1", "shape": "differs in other angles", "relative_energy_kcal_per_mol": 0.00}
{"conformer": "2", "shape": "differs in other angles", "relative_energy_kcal_per_mol": 1.03}
{"conformer": "3", "shape": "differs in other angles", "relative_energy_kcal_per_mol": 1.90}
{"conformer": "4", "shape": "differs in other angles", "relative_energy_kcal_per_mol": 4.00}

**F[C@@H]1CCCCC[C@@H]1CNc1ncc2c(n1)CCN2**

{"conformer": "1", "shape": "C7-C8-C9-N10 66°; C8-C9-N10-C11 85°; C9-N10-C11-N12 168°", "relative_energy_kcal_per_mol": 0.00}
{"conformer": "2", "shape": "C7-C8-C9-N10 -57°; C8-C9-N10-C11 174°; C9-N10-C11-N12 -12°", "relative_energy_kcal_per_mol": 0.84}
{"conformer": "3", "shape": "C7-C8-C9-N10 -51°; C8-C9-N10-C11 94°; C9-N10-C11-N12 -163°", "relative_energy_kcal_per_mol": 0.94}
{"conformer": "4", "shape": "C7-C8-C9-N10 65°; C8-C9-N10-C11 74°; C9-N10-C11-N12 4°", "relative_energy_kcal_per_mol": 1.18}
{"conformer": "5", "shape": "C7-C8-C9-N10 -176°; C8-C9-N10-C11 -66°; C9-N10-C11-N12 165°", "relative_energy_kcal_per_mol": 2.08}